## Electron affinities of radicals (calculated, gas phase, 298.15 K, ±0.02 eV)

radical,anion,electron affinity (eV)
[CH2]S(=O)(=O)CNC(=O)CS(C)(=O)=O,[CH2-]S(=O)(=O)CNC(=O)CS(C)(=O)=O,2.820
CS(=O)(=O)[CH]NC(=O)CS(C)(=O)=O,CS(=O)(=O)[CH-]NC(=O)CS(C)(=O)=O,2.435
CS(=O)(=O)C[N]C(=O)CS(C)(=O)=O,CS(=O)(=O)C[N-]C(=O)CS(C)(=O)=O,4.072
CS(=O)(=O)[CH]C(=O)NCS(C)(=O)=O,CS(=O)(=O)[CH-]C(=O)NCS(C)(=O)=O,3.533
[CH2]S(=O)(=O)CC(=O)NCS(C)(=O)=O,[CH2-]S(=O)(=O)CC(=O)NCS(C)(=O)=O,3.066
[CH2]S(=O)(=O)[SiH2]OCc1ccc(N)cc1,[CH2-]S(=O)(=O)[SiH2]OCc1ccc(N)cc1,2.549
CS(=O)(=O)[SiH2]OCc1ccc([NH])cc1,CS(=O)(=O)[SiH2]OCc1ccc([NH-])cc1,2.396